Enthalpies of isomers, calculated (isolated molecules, 298.15 K):

C9H13NO3 (±0.2 kcal/mol):

isomer: ΔH relative to the lowest isomer listed (kcal/mol)
Nc1ccc([C@@H](O)[C@H](O)CO)cc1: 0.0
Nc1ccc([C@@H](O)[C@@H](O)CO)cc1: 0.6

C7H5BrClNO (±0.5 kcal/mol):

NC(=O)c1cccc(Br)c1Cl: 0.0
CC(=O)c1nccc(Cl)c1Br: 19.1

C13H11N (±0.2 kcal/mol):

CC#C[C@@H]1C[C@H]1c1ccc(C#N)cc1: 0.3
CC#C[C@@H]1C[C@@H]1c1ccc(C#N)cc1: 0.0

C5H4ClF3O2 (±0.2 kcal/mol):

O=C[C@@H](Cl)/C=C/OC(F)(F)F: 0.6
O=C[C@@H](Cl)/C=C\OC(F)(F)F: 0.0

C14H22N4O2S2 (±0.3 kcal/mol):

O=S(=O)(N[C@@H]1C[C@@H]2CC[C@@H]2C[C@@H]2CSCC[C@@H]21)c1cnn[nH]1: 0.0
O=S(=O)(N[C@@H]1C[C@@H]2CC[C@H]2C[C@@H]2CSCC[C@@H]21)c1cnn[nH]1: 1.6
O=S(=O)(N[C@@H]1C[C@@H]2CC[C@H]2C[C@H]2CSCC[C@H]21)c1cnn[nH]1: 1.9
O=S(=O)(N[C@@H]1C[C@H]2CC[C@@H]2C[C@@H]2CSCC[C@@H]21)c1cnn[nH]1: 0.2

C5H12FNO (±0.4 kcal/mol):

COCC[C@@H](F)CN: 18.5
CO[C@@H](CN)CCF: 20.5
NCC[C@@H](F)CCO: 9.7
NC[C@@H](CO)CCF: 11.9
CC(C)[C@@](N)(O)CF: 0.0
C[N+](C)([O-])CCCF: 63.5

C13H19NO2 (±0.3 kcal/mol):

CCC/C(=N/Cc1ccc(OC)cc1)OC: 4.6
CCC/C(=N\Cc1ccc(OC)cc1)OC: 0.0

C12H11FO (±0.2 kcal/mol):

O=C/C=C/[C@@H]1C[C@H]1c1ccc(F)cc1: 0.0
O=C/C=C/[C@@H]1C[C@@H]1c1ccc(F)cc1: 0.0
O=C/C=C\[C@@H]1C[C@H]1c1ccc(F)cc1: 2.5
O=C/C=C\[C@@H]1C[C@@H]1c1ccc(F)cc1: 2.8